Reaction enthalpies from bond strengths (computed, isolated molecules, 298.15 K, bond dissociation enthalpies in kJ/mol, from a machine-learned potential, ±3 kJ/mol)

OCc1cccc2ccc(C3CC3)cc12 + Br -> OCBr + c1ccc2cc(C3CC3)ccc2c1; broken C-C in OCc1cccc2ccc(C3CC3)cc12 416.6, Br-H in Br 364.7; formed C-Br in OCBr 287.5, C-H in c1ccc2cc(C3CC3)ccc2c1 472.9; ΔH 781.3 - 760.4 = 20.9 kJ/mol